**Effects of one substituent, calculated (isolated molecules, 298.15 K, ±0.02 eV)**

Bond dissociation enthalpy

{"substituent": "dimethylamino", "molecule": "COC(=O)c1cccc(C(=O)CN(C)C)c1", "product": "COC(=O)c1[c]ccc(C(=O)CN(C)C)c1 + [H]", "bond_dissociation_enthalpy_ev": 4.931}
{"substituent": "amino", "molecule": "COC(=O)c1cccc(C(=O)CN)c1", "product": "COC(=O)c1[c]ccc(C(=O)CN)c1 + [H]", "bond_dissociation_enthalpy_ev": 4.936}
{"substituent": "isopropyl", "molecule": "COC(=O)c1cccc(C(=O)CC(C)C)c1", "product": "COC(=O)c1[c]ccc(C(=O)CC(C)C)c1 + [H]", "bond_dissociation_enthalpy_ev": 4.936}
{"substituent": "ethyl", "molecule": "CCCC(=O)c1cccc(C(=O)OC)c1", "product": "CCCC(=O)c1cc[c]c(C(=O)OC)c1 + [H]", "bond_dissociation_enthalpy_ev": 4.937}
{"substituent": "cyclopropyl", "molecule": "COC(=O)c1cccc(C(=O)CC2CC2)c1", "product": "COC(=O)c1[c]ccc(C(=O)CC2CC2)c1 + [H]", "bond_dissociation_enthalpy_ev": 4.937}
{"substituent": "tert-butyl", "molecule": "COC(=O)c1cccc(C(=O)CC(C)(C)C)c1", "product": "COC(=O)c1[c]ccc(C(=O)CC(C)(C)C)c1 + [H]", "bond_dissociation_enthalpy_ev": 4.937}
{"substituent": "vinyl", "molecule": "C=CCC(=O)c1cccc(C(=O)OC)c1", "product": "C=CCC(=O)c1cc[c]c(C(=O)OC)c1 + [H]", "bond_dissociation_enthalpy_ev": 4.938}
{"substituent": "aminomethyl", "molecule": "COC(=O)c1cccc(C(=O)CCN)c1", "product": "COC(=O)c1[c]ccc(C(=O)CCN)c1 + [H]", "bond_dissociation_enthalpy_ev": 4.938}
{"substituent": "methyl", "molecule": "CCC(=O)c1cccc(C(=O)OC)c1", "product": "CCC(=O)c1cc[c]c(C(=O)OC)c1 + [H]", "bond_dissociation_enthalpy_ev": 4.938}
{"substituent": "methylthio", "molecule": "COC(=O)c1cccc(C(=O)CSC)c1", "product": "COC(=O)c1[c]ccc(C(=O)CSC)c1 + [H]", "bond_dissociation_enthalpy_ev": 4.938}
{"substituent": "H", "molecule": "COC(=O)c1cccc(C(C)=O)c1", "product": "COC(=O)c1[c]ccc(C(C)=O)c1 + [H]", "bond_dissociation_enthalpy_ev": 4.938}
{"substituent": "mercapto", "molecule": "COC(=O)c1cccc(C(=O)CS)c1", "product": "COC(=O)c1[c]ccc(C(=O)CS)c1 + [H]", "bond_dissociation_enthalpy_ev": 4.940}
{"substituent": "ethynyl", "molecule": "C#CCC(=O)c1cccc(C(=O)OC)c1", "product": "C#CCC(=O)c1cc[c]c(C(=O)OC)c1 + [H]", "bond_dissociation_enthalpy_ev": 4.940}
{"substituent": "chloro", "molecule": "COC(=O)c1cccc(C(=O)CCl)c1", "product": "COC(=O)c1[c]ccc(C(=O)CCl)c1 + [H]", "bond_dissociation_enthalpy_ev": 4.940}
{"substituent": "acetoxy", "molecule": "COC(=O)c1cccc(C(=O)COC(C)=O)c1", "product": "COC(=O)c1[c]ccc(C(=O)COC(C)=O)c1 + [H]", "bond_dissociation_enthalpy_ev": 4.941}
{"substituent": "hydroxymethyl", "molecule": "COC(=O)c1cccc(C(=O)CCO)c1", "product": "COC(=O)c1[c]ccc(C(=O)CCO)c1 + [H]", "bond_dissociation_enthalpy_ev": 4.941}
{"substituent": "methoxy", "molecule": "COCC(=O)c1cccc(C(=O)OC)c1", "product": "COCC(=O)c1cc[c]c(C(=O)OC)c1 + [H]", "bond_dissociation_enthalpy_ev": 4.942}
{"substituent": "fluoro", "molecule": "COC(=O)c1cccc(C(=O)CF)c1", "product": "COC(=O)c1[c]ccc(C(=O)CF)c1 + [H]", "bond_dissociation_enthalpy_ev": 4.942}
{"substituent": "bromo", "molecule": "COC(=O)c1cccc(C(=O)CBr)c1", "product": "COC(=O)c1[c]ccc(C(=O)CBr)c1 + [H]", "bond_dissociation_enthalpy_ev": 4.942}
{"substituent": "hydroxy", "molecule": "COC(=O)c1cccc(C(=O)CO)c1", "product": "COC(=O)c1[c]ccc(C(=O)CO)c1 + [H]", "bond_dissociation_enthalpy_ev": 4.943}
{"substituent": "formyl", "molecule": "COC(=O)c1cccc(C(=O)CC=O)c1", "product": "COC(=O)c1[c]ccc(C(=O)CC=O)c1 + [H]", "bond_dissociation_enthalpy_ev": 4.944}
{"substituent": "methoxycarbonyl", "molecule": "COC(=O)CC(=O)c1cccc(C(=O)OC)c1", "product": "COC(=O)CC(=O)c1cc[c]c(C(=O)OC)c1 + [H]", "bond_dissociation_enthalpy_ev": 4.944}
{"substituent": "trifluoromethyl", "molecule": "COC(=O)c1cccc(C(=O)CC(F)(F)F)c1", "product": "COC(=O)c1[c]ccc(C(=O)CC(F)(F)F)c1 + [H]", "bond_dissociation_enthalpy_ev": 4.947}
{"substituent": "carboxy", "molecule": "COC(=O)c1cccc(C(=O)CC(=O)O)c1", "product": "COC(=O)c1[c]ccc(C(=O)CC(=O)O)c1 + [H]", "bond_dissociation_enthalpy_ev": 4.950}
{"substituent": "nitro", "molecule": "COC(=O)c1cccc(C(=O)C[N+](=O)[O-])c1", "product": "COC(=O)c1[c]ccc(C(=O)C[N+](=O)[O-])c1 + [H]", "bond_dissociation_enthalpy_ev": 4.951}
{"substituent": "cyano", "molecule": "COC(=O)c1cccc(C(=O)CC#N)c1", "product": "COC(=O)c1[c]ccc(C(=O)CC#N)c1 + [H]", "bond_dissociation_enthalpy_ev": 4.952}
{"substituent": "acetamido", "molecule": "COC(=O)c1cccc(C(=O)CNC(C)=O)c1", "product": "COC(=O)c1[c]ccc(C(=O)CNC(C)=O)c1 + [H]", "bond_dissociation_enthalpy_ev": 4.954}
{"substituent": "carbamoyl", "molecule": "COC(=O)c1cccc(C(=O)CC(N)=O)c1", "product": "COC(=O)c1[c]ccc(C(=O)CC(N)=O)c1 + [H]", "bond_dissociation_enthalpy_ev": 4.954}
{"substituent": "acetyl", "molecule": "COC(=O)c1cccc(C(=O)CC(C)=O)c1", "product": "COC(=O)c1[c]ccc(C(=O)CC(C)=O)c1 + [H]", "bond_dissociation_enthalpy_ev": 4.956}
{"substituent": "methylsulfonyl", "molecule": "COC(=O)c1cccc(C(=O)CS(C)(=O)=O)c1", "product": "COC(=O)c1[c]ccc(C(=O)CS(C)(=O)=O)c1 + [H]", "bond_dissociation_enthalpy_ev": 4.964}

Proton affinity

{"substituent": "cyano", "molecule": "N#CCOC(=O)NCCl", "product": "N#CCOC(=[OH+])NCCl", "proton_affinity_ev": 8.200}
{"substituent": "nitro", "molecule": "O=C(NCCl)OC[N+](=O)[O-]", "product": "O=[N+]([O-])COC(=[OH+])NCCl", "proton_affinity_ev": 8.294}
{"substituent": "fluoro", "molecule": "O=C(NCCl)OCF", "product": "[OH+]=C(NCCl)OCF", "proton_affinity_ev": 8.386}
{"substituent": "trifluoromethyl", "molecule": "O=C(NCCl)OCC(F)(F)F", "product": "[OH+]=C(NCCl)OCC(F)(F)F", "proton_affinity_ev": 8.431}
{"substituent": "bromo", "molecule": "O=C(NCCl)OCBr", "product": "[OH+]=C(NCCl)OCBr", "proton_affinity_ev": 8.441}
{"substituent": "chloro", "molecule": "O=C(NCCl)OCCl", "product": "[OH+]=C(NCCl)OCCl", "proton_affinity_ev": 8.447}
{"substituent": "H", "molecule": "COC(=O)NCCl", "product": "COC(=[OH+])NCCl", "proton_affinity_ev": 8.596}
{"substituent": "mercapto", "molecule": "O=C(NCCl)OCS", "product": "[OH+]=C(NCCl)OCS", "proton_affinity_ev": 8.630}
{"substituent": "hydroxy", "molecule": "O=C(NCCl)OCO", "product": "OCOC(=[OH+])NCCl", "proton_affinity_ev": 8.676}
{"substituent": "ethynyl", "molecule": "C#CCOC(=O)NCCl", "product": "C#CCOC(=[OH+])NCCl", "proton_affinity_ev": 8.695}
{"substituent": "methylsulfonyl", "molecule": "CS(=O)(=O)COC(=O)NCCl", "product": "CS(=O)(=O)COC(=[OH+])NCCl", "proton_affinity_ev": 8.743}
{"substituent": "formyl", "molecule": "O=CCOC(=O)NCCl", "product": "O=CCOC(=[OH+])NCCl", "proton_affinity_ev": 8.745}
{"substituent": "isopropyl", "molecule": "CC(C)COC(=O)NCCl", "product": "CC(C)COC(=[OH+])NCCl", "proton_affinity_ev": 8.763}
{"substituent": "methyl", "molecule": "CCOC(=O)NCCl", "product": "CCOC(=[OH+])NCCl", "proton_affinity_ev": 8.770}
{"substituent": "ethyl", "molecule": "CCCOC(=O)NCCl", "product": "CCCOC(=[OH+])NCCl", "proton_affinity_ev": 8.791}
{"substituent": "vinyl", "molecule": "C=CCOC(=O)NCCl", "product": "C=CCOC(=[OH+])NCCl", "proton_affinity_ev": 8.811}
{"substituent": "carboxy", "molecule": "O=C(O)COC(=O)NCCl", "product": "O=C(O)COC(=[OH+])NCCl", "proton_affinity_ev": 8.829}
{"substituent": "tert-butyl", "molecule": "CC(C)(C)COC(=O)NCCl", "product": "CC(C)(C)COC(=[OH+])NCCl", "proton_affinity_ev": 8.835}
{"substituent": "methoxy", "molecule": "COCOC(=O)NCCl", "product": "COCOC(=[OH+])NCCl", "proton_affinity_ev": 8.861}
{"substituent": "cyclopropyl", "molecule": "O=C(NCCl)OCC1CC1", "product": "[OH+]=C(NCCl)OCC1CC1", "proton_affinity_ev": 8.880}
{"substituent": "methylthio", "molecule": "CSCOC(=O)NCCl", "product": "CSCOC(=[OH+])NCCl", "proton_affinity_ev": 8.919}
{"substituent": "phenyl", "molecule": "O=C(NCCl)OCc1ccccc1", "product": "[OH+]=C(NCCl)OCc1ccccc1", "proton_affinity_ev": 8.942}
{"substituent": "acetyl", "molecule": "CC(=O)COC(=O)NCCl", "product": "CC(=O)COC(=[OH+])NCCl", "proton_affinity_ev": 8.980}
{"substituent": "methoxycarbonyl", "molecule": "COC(=O)COC(=O)NCCl", "product": "COC(=O)COC(=[OH+])NCCl", "proton_affinity_ev": 9.019}
{"substituent": "amino", "molecule": "NCOC(=O)NCCl", "product": "NCOC(=[OH+])NCCl", "proton_affinity_ev": 9.034}
{"substituent": "acetoxy", "molecule": "CC(=O)OCOC(=O)NCCl", "product": "CC(=O)OCOC(=[OH+])NCCl", "proton_affinity_ev": 9.055}
{"substituent": "benzyl", "molecule": "O=C(NCCl)OCCc1ccccc1", "product": "[OH+]=C(NCCl)OCCc1ccccc1", "proton_affinity_ev": 9.092}
{"substituent": "hydroxymethyl", "molecule": "O=C(NCCl)OCCO", "product": "OCCOC(=[OH+])NCCl", "proton_affinity_ev": 9.171}